Geometry, computed (isolated molecules, Å, at the energy minimum)

CC(=O)NCCc1ccc(C(F)(F)F)cc1, C11H12F3NO:

28
CC(=O)NCCc1ccc(C(F)(F)F)cc1 C11H12F3NO
O 0.430 -3.259 1.792
H -2.193 -2.876 1.056
C -0.750 2.551 -0.635
F -1.336 3.918 -2.457
C -1.507 -3.403 0.396
C 1.816 -0.494 0.972
H -1.781 -3.203 -0.638
H 2.428 1.419 -0.862
H -1.603 -4.467 0.598
C -1.638 3.626 -1.186
H 1.457 -0.835 1.942
H -2.257 1.757 0.668
C 1.401 1.488 -0.526
H 2.285 -1.410 -0.934
C -0.099 -2.979 0.729
C 0.570 2.461 -1.065
H 0.941 3.142 -1.816
F -1.528 4.768 -0.492
C 0.934 0.600 0.445
H 2.835 -0.126 1.102
H 0.024 -1.941 -1.020
H -0.763 0.034 1.625
C 1.857 -1.698 0.025
N 0.549 -2.265 -0.229
C -1.232 1.681 0.335
F -2.928 3.276 -1.154
H 2.481 -2.475 0.463
C -0.390 0.711 0.867

Rotational constants (GHz): 1.118, 0.234, 0.213

CO/C=C/C=C/C=C/N(C)C, C9H15NO:

26
CO/C=C/C=C/C=C/N(C)C C9H15NO
C -1.058 0.077 0.350
C -3.853 0.130 0.961
H -3.961 -0.255 -0.062
H 0.958 -0.646 0.660
C 2.381 0.707 -1.178
H 6.097 0.797 -2.216
H -4.372 -1.756 2.768
C -1.614 -0.676 1.322
H 0.367 1.448 -1.491
C 5.109 0.647 -1.796
H -0.989 -1.362 1.884
C 2.939 1.465 -2.137
H 5.118 0.894 -0.733
H -4.827 0.117 1.444
C 0.964 0.766 -0.892
O 4.241 1.508 -2.506
H -3.509 1.161 0.905
H -2.735 -2.415 2.838
H 2.980 0.027 -0.587
H 2.350 2.149 -2.732
N -2.930 -0.653 1.746
C 0.356 0.032 0.062
C -3.462 -1.925 2.194
H -1.663 0.753 -0.241
H -3.695 -2.597 1.359
H 4.808 -0.395 -1.920

Rotational constants (GHz): 4.902, 0.264, 0.252

CO/C=C/C=C/C=C\N(C)C, C9H15NO:

26
CO/C=C/C=C/C=C\N(C)C C9H15NO
C 2.721 -0.788 3.457
C -2.802 0.957 -2.347
H -2.557 0.209 0.185
H 3.465 -1.282 1.077
H 2.956 0.283 3.494
N 1.847 -1.122 2.350
H -1.357 0.394 -4.501
H 2.244 -1.066 4.395
H -1.085 2.084 -4.014
C -0.483 -0.472 1.709
H -0.716 0.622 -2.288
O -2.980 1.341 -3.632
C 2.443 -0.909 1.053
H 0.445 -0.084 -0.246
C -1.812 1.383 -4.428
H -3.743 0.953 -1.815
H 2.469 0.150 0.768
H -1.458 -0.429 2.181
C -1.651 0.614 -1.744
H -2.125 1.717 -5.411
C -1.613 0.223 -0.352
H 3.654 -1.343 3.366
H 0.220 -1.010 3.585
H 1.894 -1.465 0.297
C -0.483 -0.113 0.307
C 0.508 -0.847 2.553

Rotational constants (GHz): 3.446, 0.307, 0.285

CO/C=C/C=C\C=C/N(C)C, C9H15NO:

26
CO/C=C/C=C\C=C/N(C)C C9H15NO
H 0.588 -0.807 2.040
H 0.032 2.886 -2.300
C 0.654 1.026 -4.100
H 1.097 0.092 -4.439
H 1.332 -0.391 4.182
H 1.388 -1.641 5.448
C 0.865 0.239 -1.864
C -1.016 -1.284 3.325
H -0.091 1.335 -4.830
C 1.036 -1.406 4.449
H -1.657 -0.248 -1.021
H -1.120 1.886 -1.399
H 1.253 -0.643 -0.031
H -2.391 -0.832 1.149
C -1.325 -0.718 0.988
O -0.373 -1.526 4.487
N 0.015 0.827 -2.813
C 0.472 -0.266 -0.678
C -0.664 2.040 -2.372
H 1.915 0.184 -2.140
H -2.084 -1.406 3.446
C -0.906 -0.390 -0.254
H 1.438 1.795 -4.060
H -1.444 2.294 -3.088
H 1.465 -2.108 3.731
C -0.479 -0.936 2.143

Rotational constants (GHz): 3.451, 0.329, 0.314